Calculated bond lengths and angles (gas phase, atoms numbered as in the SMILES, hydrogens last):

CN(/C=C\[N+](=O)[O-])C[S@](C)=O:

bond	length (Å)
C1-N2	1.452
N2-C3	1.356
C3=C4	1.353
C4-N5	1.424
N5=O6	1.236
N5-O7	1.227
N2-C8	1.429
C8-S9	1.841
S9-C10	1.792
S9=O11	1.483

angle	value (degrees)
C1-N2-C3	123.6
C1-N2-C8	118.6
C3-N2-C8	117.8
N2-C3-C4	130.2
C3-C4-N5	125.5
C4-N5-O6	118.9
C4-N5-O7	117.3
O6-N5-O7	123.7
N2-C8-S9	113.9
C8-S9-C10	97.2
C8-S9-O11	104.4
C10-S9-O11	106.6

CN(/C=C/[N+](=O)[O-])C[N+](=O)[O-]:

bond	length (Å)
C1-N2	1.451
N2-C3	1.364
C3=C4	1.341
C4-N5	1.438
N5=O6	1.226
N5-O7	1.226
N2-C8	1.405
C8-N9	1.536
N9=O10	1.216
N9-O11	1.217

angle	value (degrees)
C1-N2-C3	119.0
C1-N2-C8	118.7
C3-N2-C8	118.6
N2-C3-C4	125.2
C3-C4-N5	118.6
C4-N5-O6	116.0
C4-N5-O7	119.4
O6-N5-O7	124.6
N2-C8-N9	113.3
C8-N9-O10	118.0
C8-N9-O11	115.2
O10-N9-O11	126.7

CN(/C=C\[N+](=O)[O-])C[N+](=O)[O-]:

bond	length (Å)
C1-N2	1.461
N2-C3	1.371
C3=C4	1.348
C4-N5	1.429
N5=O6	1.224
N5-O7	1.233
N2-C8	1.412
C8-N9	1.534
N9=O10	1.218
N9-O11	1.217

angle	value (degrees)
C1-N2-C3	115.5
C1-N2-C8	114.8
C3-N2-C8	122.0
N2-C3-C4	134.3
C3-C4-N5	128.3
C4-N5-O6	116.4
C4-N5-O7	119.5
O6-N5-O7	124.0
N2-C8-N9	112.1
C8-N9-O10	118.5
C8-N9-O11	115.3
O10-N9-O11	126.3